Computed tautomers (isolated molecules, 298.15 K, ±1.6 kJ/mol)

| tautomer A | tautomer B | ΔH (A to B) (kJ/mol) | ΔG (A to B) (kJ/mol) |
| --- | --- | --- | --- |
| CC(C)CC(C)CC(=O)O | CC(C)CC(C)C=C(O)O | 106 | 104 |
| CC(C)CC(C)C[N+](=O)[O-] | CC(C)CC(C)C=[N+]([O-])O | 48 | 48 |
| CC(CBr)CC(=O)O | CC(C=C(O)O)CBr | 104 | 104 |
| CC(CBr)CC(N)=O | CC(C=C(N)O)CBr | 99 | 99 |
| CC(CBr)CC(N)=O | CC(CBr)CC(=N)O | 50 | 51 |
| CC(CBr)CC=O | CC(C=CO)CBr | 40 | 38 |
| CC(CBr)C[N+](=O)[O-] | CC(C=[N+]([O-])O)CBr | 49 | 47 |
| CC(CC#N)CC(N)=O | CC(CC#N)CC(=N)O | 57 | 57 |
| CC(CC#N)CC(N)=O | CC(C=C(N)O)CC#N | 103 | 103 |
| CC(CC#N)C[N+](=O)[O-] | CC(C=[N+]([O-])O)CC#N | 45 | 44 |